Computed reaction energies (isolated molecules, 298.15 K, machine-learned potential, ±3 kJ/mol)

reaction: ΔH (kJ/mol), Gibbs energy of reaction (kJ/mol)
N#Cc1nc(C=O)cs1 + NO = N#Cc1nc(C=NO)cs1 + O: -59.4, -52.1
N#Cc1nc(C=O)cs1 + ClCl = N#Cc1nc(C=O)c(Cl)s1 + Cl: -90.7, -89.0
N#Cc1nc(CO)cs1 + C = CO + Cc1csc(C#N)n1: 17.5, 9.4
N#Cc1nc(CO)cs1 + O = NC(=O)c1nc(CO)cs1: -105.6, -58.6
N#Cc1nc(Cc2ccccc2)cs1 + C = C#N + Cc1nc(Cc2ccccc2)cs1: 9.6, 4.5
N#Cc1nc(Cc2ccccc2)cs1 + ClCl = N#Cc1nc(Cc2ccccc2Cl)cs1 + Cl: -123.2, -119.3
N#Cc1nc(F)cs1 + ClCl = N#Cc1nc(F)c(Cl)s1 + Cl: -91.7, -90.2
N#Cc1nc(N)cs1 + O[N+](=O)[O-] = N#Cc1nc(N)c([N+](=O)[O-])s1 + O: -118.7, -113.0
N#Cc1nc(N)cs1 + O = NC(=O)c1nc(N)cs1: -104.7, -58.0
N#Cc1nccs1 + ClCl = N#Cc1ncc(Cl)s1 + Cl: -97.5, -96.0
N#Cc1nccs1 + O[N+](=O)[O-] = N#Cc1nc([N+](=O)[O-])cs1 + O: -96.8, -91.8
NC(=O)c1csc(-c2ccccc2)n1 + O[N+](=O)[O-] = NC(=O)c1csc(-c2ccc([N+](=O)[O-])cc2)n1 + O: -123.6, -117.4
NC(=O)c1csc(-c2ccccc2)n1 + O = N + O=C(O)c1csc(-c2ccccc2)n1: 18.1, 20.0
NC(=O)c1csc(Br)n1 + C = Cc1csc(Br)n1 + NC=O: 40.4, 29.4
NC(=O)c1csc(Br)n1 + O = N + O=C(O)c1csc(Br)n1: 20.9, 22.6